# Effects of one substituent, calculated (gas phase, 298.15 K, machine-learned potential, ±2 kJ/mol)

## Bond dissociation enthalpy

substituent      molecule                       product                                bond dissociation enthalpy (kJ/mol)
vinyl            C=CC1CCN(c2ccccc2)C1           C=C[C]1CCN(c2ccccc2)C1 + [H]           347.8
phenyl           c1ccc(C2CCN(c3ccccc3)C2)cc1    c1ccc([C]2CCN(c3ccccc3)C2)cc1 + [H]    357.0
ethynyl          C#CC1CCN(c2ccccc2)C1           C#C[C]1CCN(c2ccccc2)C1 + [H]           362.0
formyl           O=CC1CCN(c2ccccc2)C1           O=C[C]1CCN(c2ccccc2)C1 + [H]           366.4
acetyl           CC(=O)C1CCN(c2ccccc2)C1        CC(=O)[C]1CCN(c2ccccc2)C1 + [H]        368.5
cyano            N#CC1CCN(c2ccccc2)C1           N#C[C]1CCN(c2ccccc2)C1 + [H]           375.2
carboxy          O=C(O)C1CCN(c2ccccc2)C1        O=C(O)[C]1CCN(c2ccccc2)C1 + [H]        375.5
methoxycarbonyl  COC(=O)C1CCN(c2ccccc2)C1       COC(=O)[C]1CCN(c2ccccc2)C1 + [H]       378.4
dimethylamino    CN(C)C1CCN(c2ccccc2)C1         CN(C)[C]1CCN(c2ccccc2)C1 + [H]         381.0
amino            NC1CCN(c2ccccc2)C1             N[C]1CCN(c2ccccc2)C1 + [H]             383.3
methylthio       CSC1CCN(c2ccccc2)C1            CS[C]1CCN(c2ccccc2)C1 + [H]            383.7
carbamoyl        NC(=O)C1CCN(c2ccccc2)C1        NC(=O)[C]1CCN(c2ccccc2)C1 + [H]        386.6
mercapto         SC1CCN(c2ccccc2)C1             S[C]1CCN(c2ccccc2)C1 + [H]             389.0
nitro            O=[N+]([O-])C1CCN(c2ccccc2)C1  O=[N+]([O-])[C]1CCN(c2ccccc2)C1 + [H]  392.3
acetamido        CC(=O)NC1CCN(c2ccccc2)C1       CC(=O)N[C]1CCN(c2ccccc2)C1 + [H]       393.8
cyclopropyl      c1ccc(N2CCC(C3CC3)C2)cc1       c1ccc(N2CC[C](C3CC3)C2)cc1 + [H]       397.9
methoxy          COC1CCN(c2ccccc2)C1            CO[C]1CCN(c2ccccc2)C1 + [H]            399.7
hydroxy          OC1CCN(c2ccccc2)C1             O[C]1CCN(c2ccccc2)C1 + [H]             400.0
tert-butyl       CC(C)(C)C1CCN(c2ccccc2)C1      CC(C)(C)[C]1CCN(c2ccccc2)C1 + [H]      401.0
methyl           CC1CCN(c2ccccc2)C1             C[C]1CCN(c2ccccc2)C1 + [H]             402.7
chloro           ClC1CCN(c2ccccc2)C1            Cl[C]1CCN(c2ccccc2)C1 + [H]            403.9
ethyl            CCC1CCN(c2ccccc2)C1            CC[C]1CCN(c2ccccc2)C1 + [H]            404.3
aminomethyl      NCC1CCN(c2ccccc2)C1            NC[C]1CCN(c2ccccc2)C1 + [H]            404.6
benzyl           c1ccc(CC2CCN(c3ccccc3)C2)cc1   c1ccc(C[C]2CCN(c3ccccc3)C2)cc1 + [H]   404.6
isopropyl        CC(C)C1CCN(c2ccccc2)C1         CC(C)[C]1CCN(c2ccccc2)C1 + [H]         406.8
bromo            BrC1CCN(c2ccccc2)C1            Br[C]1CCN(c2ccccc2)C1 + [H]            407.5
hydroxymethyl    OCC1CCN(c2ccccc2)C1            OC[C]1CCN(c2ccccc2)C1 + [H]            409.8
methylsulfonyl   CS(=O)(=O)C1CCN(c2ccccc2)C1    CS(=O)(=O)[C]1CCN(c2ccccc2)C1 + [H]    410.0
H                c1ccc(N2CCCC2)cc1              [CH]1CCN(c2ccccc2)C1 + [H]             410.7
trifluoromethyl  FC(F)(F)C1CCN(c2ccccc2)C1      FC(F)(F)[C]1CCN(c2ccccc2)C1 + [H]      414.0
acetoxy          CC(=O)OC1CCN(c2ccccc2)C1       CC(=O)O[C]1CCN(c2ccccc2)C1 + [H]       415.8
fluoro           FC1CCN(c2ccccc2)C1             F[C]1CCN(c2ccccc2)C1 + [H]             419.5

## Proton affinity

substituent     molecule                product                     proton affinity (kJ/mol)
4-cyanophenyl   N#Cc1ccc(CC(Cl)C=O)cc1  N#Cc1ccc(CC(Cl)C=[OH+])cc1  765.4
H               CC(Cl)C=O               CC(Cl)C=[OH+]               770.3
4-chlorophenyl  O=CC(Cl)Cc1ccc(Cl)cc1   [OH+]=CC(Cl)Cc1ccc(Cl)cc1   784.7
propynyl        CC#CCC(Cl)C=O           CC#CCC(Cl)C=[OH+]           788.5
tert-butyl      CC(C)(C)CC(Cl)C=O       CC(C)(C)CC(Cl)C=[OH+]       791.0
hydroxy         O=CC(Cl)CO              OCC(Cl)C=[OH+]              792.0
chloromethyl    O=CC(Cl)CCCl            [OH+]=CC(Cl)CCCl            797.0

substituent        molecule                  product                        proton affinity (kJ/mol)
cyano              N#CCP                     N#CC[PH3+]                     780.9
nitro              O=[N+]([O-])CP            O=[N+]([O-])C[PH3+]            786.0
fluoro             FCP                       FC[PH3+]                       798.5
trifluoromethyl    FC(F)(F)CP                FC(F)(F)C[PH3+]                801.0
chloro             PCCl                      [PH3+]CCl                      814.3
bromo              PCBr                      [PH3+]CBr                      821.4
methylsulfonyl     CS(=O)(=O)CP              CS(=O)(=O)C[PH3+]              822.6
cyanomethyl        N#CCCP                    N#CCC[PH3+]                    827.4
hydroxy            OCP                       OC[PH3+]                       836.0
4-nitrophenyl      O=[N+]([O-])c1ccc(CP)cc1  O=[N+]([O-])c1ccc(C[PH3+])cc1  836.4
ethynyl            C#CCP                     C#CC[PH3+]                     838.0
4-cyanophenyl      N#Cc1ccc(CP)cc1           N#Cc1ccc(C[PH3+])cc1           839.0
methylsulfinyl     CS(=O)CP                  CS(=O)C[PH3+]                  852.5
H                  methylphosphine, CP       C[PH3+]                        853.9
methylthio         CSCP                      CSC[PH3+]                      854.6
methoxycarbonyl    COC(=O)CP                 COC(=O)C[PH3+]                 857.7
amino              NCP                       NC[PH3+]                       862.5
methyl             CCP                       CC[PH3+]                       862.9
oxiranyl           PCC1CO1                   [PH3+]CC1CO1                   863.3
propargyl          C#CCCP                    C#CCC[PH3+]                    863.7
2-thienyl          PCc1cccs1                 [PH3+]Cc1cccs1                 864.2
ethyl              CCCP                      CCC[PH3+]                      868.3
dimethylamino      CN(C)CP                   CN(C)C[PH3+]                   871.9
cyclopropyl        PCC1CC1                   [PH3+]CC1CC1                   872.4
phenyl             PCc1ccccc1                [PH3+]Cc1ccccc1                872.6
allyl              C=CCCP                    C=CCC[PH3+]                    874.2
dimethylphosphino  CP(C)CP                   CP(C)C[PH3+]                   874.7
isopropyl          CC(C)CP                   CC(C)C[PH3+]                   875.0
hydroxymethyl      OCCP                      OCC[PH3+]                      878.7
tert-butyl         CC(C)(C)CP                CC(C)(C)C[PH3+]                879.2
4-methylphenyl     Cc1ccc(CP)cc1             Cc1ccc(C[PH3+])cc1             879.8
4-methoxyphenyl    COc1ccc(CP)cc1            COc1ccc(C[PH3+])cc1            884.3
methoxymethyl      COCCP                     COCC[PH3+]                     884.6
benzyl             PCCc1ccccc1               [PH3+]CCc1ccccc1               885.9
carboxymethyl      O=C(O)CCP                 O=C(O)CC[PH3+]                 886.4
dihydroxyboryl     OB(O)CP                   OB(O)C[PH3+]                   886.9
trimethylsilyl     C[Si](C)(C)CP             C[Si](C)(C)C[PH3+]             895.5
aminomethyl        NCCP                      NCC[PH3+]                      895.9
acetamido          CC(=O)NCP                 CC(=O)NC[PH3+]                 902.5
2-hydroxyethyl     OCCCP                     OCCC[PH3+]                     904.1